A distorted molecule, calculated positions (Å) and forces (eV/Å, ±0.009). Atoms in the order of the SMILES, hydrogens last

C/N=C(/CCC(=O)O)C(C)(C)C:

Energy above the relaxed shape: 1.783 eV

atom x y z Fx Fy Fz
C1 0.753 -0.577 2.314 1.791 -0.147 -0.497
N2 0.633 0.367 1.230 2.786 1.868 6.748
C3 0.171 0.136 0.171 -2.885 -1.964 -8.705
C4 0.151 1.196 -0.935 1.357 3.386 1.128
C5 0.937 2.589 -0.492 -2.777 -0.403 -1.425
C6 0.124 3.492 0.437 1.565 -4.101 2.053
O7 -0.314 4.514 0.092 -1.330 2.544 -0.206
O8 0.003 2.941 1.734 -0.477 1.987 -1.760
C9 -0.344 -1.196 -0.420 -2.945 -0.487 -0.250
C10 -1.279 -0.924 -1.736 1.389 -3.090 0.705
C11 -1.326 -1.975 0.595 3.112 4.218 0.616
C12 0.810 -2.066 -0.844 -1.680 -2.342 -0.319
H13 1.606 -0.277 2.943 -0.474 -0.040 -0.146
H14 -0.131 -0.594 2.876 -1.223 0.095 0.958
H15 0.945 -1.580 1.959 0.092 -0.211 0.002
H16 -0.842 1.497 -1.220 -0.602 -0.078 0.175
H17 0.613 0.948 -1.884 0.299 -0.716 0.196
H18 1.100 3.271 -1.351 0.214 -0.944 0.208
H19 1.808 2.252 -0.035 1.726 -0.202 0.730
H20 0.363 2.049 1.639 0.309 -0.625 0.199
H21 -0.716 -0.551 -2.566 0.477 0.371 -0.320
H22 -2.122 -0.287 -1.595 -0.670 0.134 0.407
H23 -1.563 -1.989 -2.083 -0.077 1.682 0.643
H24 -2.025 -1.243 0.960 -0.363 0.267 0.379
H25 -1.841 -2.711 0.185 -2.105 -3.208 -2.374
H26 -0.783 -2.384 1.413 0.346 -0.218 0.649
H27 1.306 -1.659 -1.662 1.231 1.101 -1.273
H28 1.488 -2.248 -0.034 0.394 -0.305 0.279
H29 0.422 -3.064 -1.302 0.520 1.428 1.200